Calculated conformers (gas phase, atoms numbered as in the SMILES, hydrogens last, ±0.1 kcal/mol)

O=C[C@@H]1CO[C@@H](C=O)C1

conformer: shape | ΔE (kcal/mol)
- 1: O1-C2-C3-C4 116°; O5-C6-C7-O8 -147° | 0.00
- 2: O1-C2-C3-C4 118°; O5-C6-C7-O8 11° | 0.46
- 3: O1-C2-C3-C4 3°; O5-C6-C7-O8 148° | 0.50
- 4: O1-C2-C3-C4 -127°; O5-C6-C7-O8 13° | 1.05
- 5: O1-C2-C3-C4 -19°; O5-C6-C7-O8 7° | 1.90

O=C[C@@H]1CO[C@H](C=O)C1

- 1: O1-C2-C3-C4 104°; O5-C6-C7-O8 172° | 0.00
- 2: O1-C2-C3-C4 -3°; O5-C6-C7-O8 -156° | 0.49
- 3: O1-C2-C3-C4 135°; O5-C6-C7-O8 -12° | 1.25
- 4: O1-C2-C3-C4 101°; O5-C6-C7-O8 147° | 1.68

O=C[C@@H]1CO[C@@H](CO)C1

- 1: O1-C2-C3-C4 117°; O5-C6-C7-O8 57°; C6-C7-O8-H17 -60° | 0.00
- 2: O1-C2-C3-C4 122°; O5-C6-C7-O8 -58°; C6-C7-O8-H17 48° | 0.29
- 3: O1-C2-C3-C4 3°; O5-C6-C7-O8 61°; C6-C7-O8-H17 -57° | 0.71
- 4: O1-C2-C3-C4 118°; O5-C6-C7-O8 -62°; C6-C7-O8-H17 53° | 1.20
- 5: O1-C2-C3-C4 120°; O5-C6-C7-O8 67°; C6-C7-O8-H17 -169° | 1.63

O=C[C@@H]1CO[C@H](CO)C1

- 1: O1-C2-C3-C4 -15°; O5-C6-C7-O8 -64°; C6-C7-O8-H17 61° | 0.00
- 2: O1-C2-C3-C4 -127°; O5-C6-C7-O8 -58°; C6-C7-O8-H17 55° | 1.11
- 3: O1-C2-C3-C4 -126°; O5-C6-C7-O8 62°; C6-C7-O8-H17 -54° | 1.58
- 4: O1-C2-C3-C4 -16°; O5-C6-C7-O8 62°; C6-C7-O8-H17 -53° | 1.74
- 5: O1-C2-C3-C4 116°; O5-C6-C7-O8 174°; C6-C7-O8-H17 -74° | 3.12

O=C[C@@H]1CO[C@H](Cc2ccccc2)C1

- 1: O1-C2-C3-C4 -40°; O5-C6-C7-C8 -69°; C6-C7-C8-C9 74° | 0.00
- 2: O1-C2-C3-C4 118°; O5-C6-C7-C8 175°; C6-C7-C8-C9 102° | 0.06
- 3: O1-C2-C3-C4 -124°; O5-C6-C7-C8 -63°; C6-C7-C8-C9 -98° | 0.32
- 4: O1-C2-C3-C4 -121°; O5-C6-C7-C8 -65°; C6-C7-C8-C9 -102° | 0.35
- 5: O1-C2-C3-C4 -129°; O5-C6-C7-C8 178°; C6-C7-C8-C9 97° | 0.56